Bonds broken and formed, computed (gas phase, 298.15 K, bond dissociation enthalpies in kJ/mol, machine-learned potential, ±2 kJ/mol)

COC(=O)C(C)=CF + chlorine, ClCl → hydrogen chloride, Cl + CC(=CF)C(=O)OCCl
Broken: H-C in COC(=O)C(C)=CF 415.5, Cl-Cl in chlorine, ClCl 242.0
Formed: H-Cl in hydrogen chloride, Cl 431.1, C-Cl in CC(=CF)C(=O)OCCl 338.2
ΔH = 657.5 - 769.3 = -111.8 kJ/mol